Electron affinities of radicals (calculated, isolated molecules, 298.15 K, ±0.6 kcal/mol)

radical                             anion                                electron affinity (kcal/mol)
[CH2]C(=O)Nc1cc(S)cc(C(=O)OC)c1     [CH2-]C(=O)Nc1cc(S)cc(C(=O)OC)c1     50.8
[CH2]C(=O)c1cc(OC)cc(S(C)(=O)=O)c1  [CH2-]C(=O)c1cc(OC)cc(S(C)(=O)=O)c1  57.7
[CH2]S(=O)(=O)c1cc(OC)cc(C(C)=O)c1  [CH2-]S(=O)(=O)c1cc(OC)cc(C(C)=O)c1  60.0
COC(=O)c1cc([S])cc(NC(C)=O)c1       COC(=O)c1cc([S-])cc(NC(C)=O)c1       64.6
COC(=O)c1cc(S)cc([N]C(C)=O)c1       COC(=O)c1cc(S)cc([N-]C(C)=O)c1       70.8